# Proton affinities, computed (gas phase, 298.15 K, ±1.9 kJ/mol)

## C#Cn1cnc(C)c1

ion formed: atom, proton affinity (kJ/mol)
- C#Cn1c[nH+]c(C)c1: N, 938.1

## C#Cn1cnc(CN)n1

- C#Cn1cnc(C[NH3+])n1: N, 918.6
- C#Cn1c[nH+]c(CN)n1: N, 917.2
- C#Cn1cnc(CN)[nH+]1: N, 886.6

## C#Cn1cnc(F)c1

- C#Cn1c[nH+]c(F)c1: N, 880.9